## Conformers (calculated, gas phase, atoms numbered as in the SMILES, hydrogens last, ±0.1 kcal/mol)

### N#CC[C@@H]1O[C@H]1CC#N

conformer  shape                               energy above the lowest (kcal/mol)
1          C2-C3-C4-O5 161°; O5-C6-C7-C8 -80°  0.00
2          C2-C3-C4-O5 167°; O5-C6-C7-C8 166°  0.17
3          C2-C3-C4-O5 -82°; O5-C6-C7-C8 -82°  1.01

15
N#CC[C@@H]1O[C@H]1CC#N conformer 1, 0.00 kcal/mol
N 0.1842 -1.2455 -3.4305
C 0.5197 -0.4154 -2.6998
C 0.9036 0.6217 -1.7420
C -0.0704 0.6682 -0.5913
O 0.4103 1.3178 0.5812
C 0.1733 -0.0905 0.6304
C -0.9723 -0.5318 1.5025
C -0.5878 -0.5669 2.9144
N -0.2635 -0.6026 4.0228
H 1.9045 0.4165 -1.3654
H 0.9285 1.5846 -2.2510
H -1.0956 0.9083 -0.8526
H 1.0752 -0.6893 0.6947
H -1.8098 0.1535 1.3804
H -1.2999 -1.5286 1.2062

15
N#CC[C@@H]1O[C@H]1CC#N conformer 2, 0.17 kcal/mol
N -0.1149 2.1596 -2.7537
C -0.7194 1.4322 -2.0898
C -1.4629 0.4915 -1.2521
C -0.5384 -0.4637 -0.5414
O -1.1541 -1.2026 0.5136
C -0.1459 -0.2490 0.8474
C 1.1181 -0.8506 1.4069
C 2.2105 0.1221 1.4245
N 3.0587 0.9067 1.4371
H -2.0534 1.0425 -0.5217
H -2.1530 -0.0692 -1.8826
H 0.1191 -1.0475 -1.1767
H -0.5128 0.6373 1.3537
H 0.9391 -1.1959 2.4250
H 1.4093 -1.7133 0.8097

15
N#CC[C@@H]1O[C@H]1CC#N conformer 3, 1.01 kcal/mol
N -0.4707 -3.3009 -2.4310
C 0.0577 -2.5914 -1.6879
C 0.7102 -1.6998 -0.7279
C -0.2412 -0.6566 -0.2031
O -0.4299 0.4854 -1.0354
C 0.2464 0.6562 0.2080
C -0.4919 1.4531 1.2518
C -0.3304 2.8929 1.0448
N -0.1797 4.0270 0.8832
H 1.0950 -2.3031 0.0946
H 1.5513 -1.2095 -1.2157
H -1.1536 -1.0333 0.2471
H 1.3056 0.8699 0.1119
H -1.5514 1.2054 1.2142
H -0.1174 1.2046 2.2452

### N#CC[C@@H]1O[C@@H]1CF

conformer  shape                                energy above the lowest (kcal/mol)
1          C2-C3-C4-O5 153°; O5-C6-C7-F8 86°    0.00
2          C2-C3-C4-O5 -81°; O5-C6-C7-F8 -148°  0.48
3          C2-C3-C4-O5 173°; O5-C6-C7-F8 -160°  0.54

14
N#CC[C@@H]1O[C@@H]1CF conformer 1, 0.00 kcal/mol
N -2.0225 1.6045 1.7574
C -1.6013 0.5976 1.3772
C -1.0495 -0.6539 0.8577
C -0.7154 -0.5275 -0.6116
O 0.3144 -1.3822 -1.0879
C 0.5439 0.0334 -1.1001
C 1.6008 0.5705 -0.1930
F 2.8237 0.5067 -0.8375
H -0.1622 -0.9198 1.4272
H -1.7802 -1.4489 1.0012
H -1.5779 -0.4526 -1.2643
H 0.5474 0.4666 -2.0937
H 1.6781 -0.0102 0.7232
H 1.4007 1.6158 0.0442

14
N#CC[C@@H]1O[C@@H]1CF conformer 2, 0.48 kcal/mol
N -1.3124 3.3962 0.7063
C -0.7496 2.3873 0.7315
C -0.0256 1.1149 0.7417
C 0.1652 0.5897 -0.6585
O -0.9348 -0.0976 -1.2492
C 0.2582 -0.8367 -0.9661
C 0.1330 -1.8911 0.0914
F 1.3454 -2.0061 0.7556
H -0.5793 0.4064 1.3521
H 0.9480 1.2718 1.2068
H 0.6633 1.2760 -1.3338
H 0.8267 -1.1189 -1.8445
H -0.6376 -1.6322 0.8133
H -0.1003 -2.8596 -0.3468

14
N#CC[C@@H]1O[C@@H]1CF conformer 3, 0.54 kcal/mol
N 0.9671 -2.0916 -2.4296
C 1.1235 -1.2959 -1.6065
C 1.3052 -0.2641 -0.5855
C 0.1905 0.7510 -0.6413
O 0.1744 1.7111 0.4119
C -0.9254 0.7986 0.3032
C -1.0778 -0.1472 1.4538
F -1.8384 -1.2291 1.0494
H 2.2539 0.2407 -0.7671
H 1.3672 -0.7332 0.3929
H 0.0191 1.1744 -1.6246
H -1.8480 1.2506 -0.0419
H -0.1147 -0.5076 1.8083
H -1.5966 0.3423 2.2770

### N#CC[C@@H]1O[C@H]1CF

conformer  shape                               energy above the lowest (kcal/mol)
1          C2-C3-C4-O5 162°; O5-C6-C7-F8 -84°  0.00
2          C2-C3-C4-O5 -80°; O5-C6-C7-F8 162°  0.67
3          C2-C3-C4-O5 -83°; O5-C6-C7-F8 -85°  0.89

14
N#CC[C@@H]1O[C@H]1CF conformer 1, 0.00 kcal/mol
N 3.3140 -0.7080 0.2389
C 2.3324 -0.4319 0.7827
C 1.0721 -0.0652 1.4287
C 0.1157 0.5411 0.4316
O -1.2459 0.5575 0.8337
C -0.8664 -0.2878 -0.2610
C -1.3730 0.1056 -1.6064
F -2.6557 -0.3812 -1.7813
H 1.2776 0.6452 2.2288
H 0.6212 -0.9504 1.8742
H 0.4573 1.4519 -0.0489
H -0.9008 -1.3479 -0.0343
H -1.4039 1.1903 -1.6973
H -0.7446 -0.3191 -2.3894

14
N#CC[C@@H]1O[C@H]1CF conformer 2, 0.67 kcal/mol
N -1.4789 -2.1456 -2.8305
C -1.2933 -1.2155 -2.1705
C -1.0333 -0.0397 -1.3384
C 0.0707 -0.2940 -0.3466
O -0.3103 -1.0059 0.8296
C 0.0636 0.3687 0.9529
C 1.3407 0.5981 1.6986
F 1.8034 1.8713 1.4106
H -1.9460 0.2257 -0.8068
H -0.7625 0.7924 -1.9891
H 1.0230 -0.6024 -0.7634
H -0.7537 1.0427 1.1868
H 1.1842 0.5317 2.7740
H 2.0923 -0.1275 1.3927

14
N#CC[C@@H]1O[C@H]1CF conformer 3, 0.89 kcal/mol
N -2.5885 -2.3774 -1.5912
C -1.7358 -2.0267 -0.8949
C -0.6756 -1.5583 -0.0010
C -0.4372 -0.0777 -0.1529
O 0.4077 0.3108 -1.2276
C 0.8837 0.4882 0.1101
C 1.0219 1.8956 0.5828
F 2.2498 2.3984 0.1937
H 0.2429 -2.0985 -0.2249
H -0.9660 -1.7860 1.0251
H -1.3106 0.5529 -0.0229
H 1.6910 -0.1818 0.3862
H 0.2427 2.5185 0.1461
H 0.9738 1.9420 1.6712

### N#CC[C@@H]1O[C@H]1F

conformer  shape             energy above the lowest (kcal/mol)
1          C2-C3-C4-O5 166°  0.00
2          C2-C3-C4-O5 -79°  0.46

11
N#CC[C@@H]1O[C@H]1F conformer 1, 0.00 kcal/mol
N 2.1908 1.3813 1.5499
C 1.5323 0.5176 1.1553
C 0.6762 -0.5551 0.6492
C -0.6320 -0.0084 0.1388
O -1.3994 -0.9308 -0.6666
C -0.8825 0.2046 -1.2750
F -1.7966 1.1219 -1.6430
H 1.1947 -1.0855 -0.1478
H 0.4879 -1.2663 1.4530
H -1.2285 0.5660 0.8365
H -0.1428 0.0546 -2.0504

11
N#CC[C@@H]1O[C@H]1F conformer 2, 0.46 kcal/mol
N -0.3388 -0.8537 -3.0490
C 0.1206 -0.5427 -2.0357
C 0.6952 -0.1714 -0.7417
C -0.3157 -0.2846 0.3673
O -1.2562 0.8084 0.4808
C -0.3244 0.6368 1.4899
F -0.8220 0.2175 2.6704
H 1.5384 -0.8309 -0.5360
H 1.0680 0.8497 -0.8021
H -0.7654 -1.2571 0.5238
H 0.4004 1.4280 1.6323